Enthalpies of isomers (computed, isolated molecules, 298.15 K)

**C10H13N3O2 (±0.7 kcal/mol)**

isomer: relative enthalpy (kcal/mol)
NCc1cccc(C(=O)NCC(N)=O)c1: 2.9
NCCNC(=O)c1cccc(C(N)=O)c1: 3.2
NCCC(=O)Nc1cccc(C(N)=O)c1: 0.0

**C9H17ClN2OS (±0.2 kcal/mol)**

CCO[C@@H]1SCN[C@@H]2C[C@@H](Cl)NC[C@@H]12: 0.0
CCO[C@@H]1SCN[C@@H]2C[C@H](Cl)NC[C@@H]12: 2.8
CCO[C@@H]1SCN[C@@H]2C[C@@H](Cl)NC[C@H]12: 3.5
CCO[C@@H]1SCN[C@@H]2C[C@H](Cl)NC[C@H]12: 5.1

**C14H18O2 (±0.3 kcal/mol)**

CC(C)(C)/C=C\c1cccc(CC(=O)O)c1: 4.8
CC(C)(C)/C=C/c1cccc(CC(=O)O)c1: 0.0

**C11H11ClO3 (±0.2 kcal/mol)**

O=C(O)C/C=C\[C@@H](O)c1ccc(Cl)cc1: 0.0
O=C(O)C/C=C/[C@@H](O)c1ccc(Cl)cc1: 0.4

**C5H8N2O4 (±0.2 kcal/mol)**

CC(=O)OC/C=N/C[N+](=O)[O-]: 0.0
CC(=O)OC/C=N\C[N+](=O)[O-]: 1.3

**C14H12N2 (±0.3 kcal/mol)**

C(=N\c1ccccc1)/c1cnc2c(c1)CC2: 0.0
C(=N/c1ccccc1)/c1cnc2c(c1)CC2: 3.7

**C6H9BF4N2O6 (±0.3 kcal/mol)**

O=[N+]([O-])[C@@]1(F)C[C@](NO)([C@@H](O)B(O)O)[C@@H]1C(F)(F)F: 0.5
O=[N+]([O-])[C@@]1(F)C[C@@](NO)([C@H](O)B(O)O)[C@H]1C(F)(F)F: 1.5
O=[N+]([O-])[C@@]1(F)C[C@@](NO)([C@H](O)B(O)O)[C@@H]1C(F)(F)F: 0.0
O=[N+]([O-])[C@@]1(F)C[C@@](NO)([C@@H](O)B(O)O)[C@H]1C(F)(F)F: 0.5

**C8H12O (±0.19 kcal/mol)**

C/C=C(\C1CC1)[C@@H]1CO1: 0.0
C/C=C(/C1CC1)[C@@H]1CO1: 0.9